Electron affinities of radicals, calculated (isolated molecules, 298.15 K, ±0.5 kcal/mol)

radical: anion | electron affinity (kcal/mol)
[O]Cc1cncnn1: [O-]Cc1cncnn1 | 61.4
[O]Cc1cnncc1CNO: [O-]Cc1cnncc1CNO | 70.4
[O]NCc1cnncc1CO: [O-]NCc1cnncc1CO | 44.6
[O]Cc1cnncn1: [O-]Cc1cnncn1 | 63.0
[O]Cc1conn1: [O-]Cc1conn1 | 58.4
OCC1=N[N]N=C1S: OCc1n[n-]nc1S | 80.2
OCc1n[nH]nc1[S]: OCc1n[nH]nc1[S-] | 66.3
[O]Cc1nc(F)ns1: [O-]Cc1nc(F)ns1 | 71.1
[O]Cc1nc(NO)c[nH]1: [O-]Cc1nc(NO)c[nH]1 | 62.9
OCc1nc([N]O)c[nH]1: OCc1nc([N-]O)c[nH]1 | 19.5
[O]Nc1c[nH]c(CO)n1: [O-]Nc1c[nH]c(CO)n1 | 17.7
OCC1=NC(NO)=C[N]1: OCc1nc(NO)c[n-]1 | 60.8
[O]Cc1nc[nH]n1: [O-]Cc1nc[nH]n1 | 43.8
OCC1=N[N]C=N1: OCc1nc[n-]n1 | 83.0